**Conformers (calculated, isolated molecules, atoms numbered as in the SMILES, hydrogens last, ±0.1 kcal/mol)**

**C#C[C@@H]1CCN[C@H](S(C)(=O)=O)CC1**

| conformer | shape | ΔE (kcal/mol) |
| --- | --- | --- |
| 1 | N6-C7-S8-C9 -63° | 0.00 |
| 2 | N6-C7-S8-C9 -65° | 0.14 |
| 3 | N6-C7-S8-C9 -67° | 0.63 |
| 4 | N6-C7-S8-C9 63° | 0.67 |
| 5 | N6-C7-S8-C9 -67°; hydrogen bond N6-H···O10 2.28 Å | 1.63 |

**C#C[C@@H]1CCNC[C@@H](CC(=O)[C@@H]2C[C@@H]2[N+](=O)[O-])C1**

| conformer | shape | ΔE (kcal/mol) |
| --- | --- | --- |
| 1 | C7-C8-C9-C10 -67°; C8-C9-C10-O11 -4°; C9-C10-C12-C13 149°; C13-C14-N15-O16 -33° | 0.00 |
| 2 | C7-C8-C9-C10 -58°; C8-C9-C10-O11 109°; C9-C10-C12-C13 -152°; C13-C14-N15-O16 32° | 0.23 |
| 3 | C7-C8-C9-C10 -65°; C8-C9-C10-O11 -7°; C9-C10-C12-C13 -170°; C13-C14-N15-O16 -144° | 0.77 |
| 4 | C7-C8-C9-C10 -163°; C8-C9-C10-O11 10°; C9-C10-C12-C13 -173°; C13-C14-N15-O16 -141° | 1.17 |
| 5 | C7-C8-C9-C10 -57°; C8-C9-C10-O11 109°; C9-C10-C12-C13 -33°; C13-C14-N15-O16 -33° | 1.31 |

**C#C[C@@H]1CCNC[C@@H](CC(=O)[C@@H]2C[C@H]2[N+](=O)[O-])C1**

| conformer | shape | ΔE (kcal/mol) |
| --- | --- | --- |
| 1 | C7-C8-C9-C10 -179°; C8-C9-C10-O11 -112°; C9-C10-C12-C13 -141°; C13-C14-N15-O16 -147° | 0.00 |
| 2 | C7-C8-C9-C10 -178°; C8-C9-C10-O11 79°; C9-C10-C12-C13 -157°; C13-C14-N15-O16 -152° | 0.30 |
| 3 | C7-C8-C9-C10 -65°; C8-C9-C10-O11 -7°; C9-C10-C12-C13 -149°; C13-C14-N15-O16 -148° | 0.76 |
| 4 | C7-C8-C9-C10 -161°; C8-C9-C10-O11 75°; C9-C10-C12-C13 -174°; C13-C14-N15-O16 27° | 1.41 |
| 5 | C7-C8-C9-C10 -62°; C8-C9-C10-O11 120°; C9-C10-C12-C13 -176°; C13-C14-N15-O16 19° | 1.66 |

**C#C[C@@H]1CCNC[C@@H](CC(=O)[C@H]2C[C@H]2[N+](=O)[O-])C1**

| conformer | shape | ΔE (kcal/mol) |
| --- | --- | --- |
| 1 | C7-C8-C9-C10 -177°; C8-C9-C10-O11 -126°; C9-C10-C12-C13 154°; C13-C14-N15-O16 -34° | 0.00 |
| 2 | C7-C8-C9-C10 -168°; C8-C9-C10-O11 -111°; C9-C10-C12-C13 35°; C13-C14-N15-O16 -147° | 0.09 |
| 3 | C7-C8-C9-C10 -76°; C8-C9-C10-O11 1°; C9-C10-C12-C13 34°; C13-C14-N15-O16 -148° | 0.27 |
| 4 | C7-C8-C9-C10 -70°; C8-C9-C10-O11 -2°; C9-C10-C12-C13 36°; C13-C14-N15-O16 -149° | 0.42 |
| 5 | C7-C8-C9-C10 69°; C8-C9-C10-O11 -4°; C9-C10-C12-C13 169°; C13-C14-N15-O16 -40° | 2.04 |

**C#C[C@@H]1CCNC[C@H](CC(=O)[C@@H]2C[C@@H]2[N+](=O)[O-])C1**

| conformer | shape | ΔE (kcal/mol) |
| --- | --- | --- |
| 1 | C7-C8-C9-C10 68°; C8-C9-C10-O11 12°; C9-C10-C12-C13 -176°; C13-C14-N15-O16 36° | 0.00 |
| 2 | C7-C8-C9-C10 72°; C8-C9-C10-O11 1°; C9-C10-C12-C13 -34°; C13-C14-N15-O16 -32° | 1.20 |
| 3 | C7-C8-C9-C10 67°; C8-C9-C10-O11 19°; C9-C10-C12-C13 -172°; C13-C14-N15-O16 -149° | 1.41 |
| 4 | C7-C8-C9-C10 68°; C8-C9-C10-O11 11°; C9-C10-C12-C13 -172°; C13-C14-N15-O16 -145° | 1.56 |
| 5 | C7-C8-C9-C10 -66°; C8-C9-C10-O11 93°; C9-C10-C12-C13 -156°; C13-C14-N15-O16 34° | 1.69 |

**C#C[C@@H]1CCNC[C@@H]1C(=O)Cc1ccc(OC(=O)C2CC2)nn1**

| conformer | shape | ΔE (kcal/mol) |
| --- | --- | --- |
| 1 | C7-C8-C9-O10 -71°; C8-C9-C11-C12 79°; C9-C11-C12-C13 78°; C14-C15-O16-C17 -64°; C15-O16-C17-O18 2°; C2 on C3 equatorial; C9 on C8 axial | 0.00 |
| 2 | C7-C8-C9-O10 6°; C8-C9-C11-C12 -163°; C9-C11-C12-C13 -62°; C14-C15-O16-C17 -61°; C15-O16-C17-O18 1°; C2 on C3 axial; C9 on C8 equatorial | 2.23 |
| 3 | C7-C8-C9-O10 76°; C8-C9-C11-C12 107°; C9-C11-C12-C13 77°; C14-C15-O16-C17 -53°; C15-O16-C17-O18 0°; C2 on C3 equatorial; C9 on C8 axial | 4.38 |
| 4 | C7-C8-C9-O10 77°; C8-C9-C11-C12 108°; C9-C11-C12-C13 77°; C14-C15-O16-C17 55°; C15-O16-C17-O18 -2°; C2 on C3 equatorial; C9 on C8 axial | 4.80 |
| 5 | C7-C8-C9-O10 92°; C8-C9-C11-C12 166°; C9-C11-C12-C13 65°; C14-C15-O16-C17 60°; C15-O16-C17-O18 -1°; C2 on C3 equatorial; C9 on C8 axial | 5.41 |